Effects of one substituent, computed (isolated molecules)

Length of the C-C bond

substituent: molecule; length of the C-C bond (Å)
formyl: C#CCC=C=CCC=O; 1.499
dimethylphosphino: C#CCC=C=CCP(C)C; 1.501
H: C#CCC=C=CC; 1.502
cyclopropyl: C#CCC=C=CCC1CC1; 1.506
cyanomethyl: C#CCC=C=CCCC#N; 1.506
4-methoxyphenyl: C#CCC=C=CCc1ccc(OC)cc1; 1.509

Length of the C=N bond

substituent: molecule; length of the C=N bond (Å)
methoxy: COC(=N)Cc1cccs1; 1.266
acetamido: CC(=O)NC(=N)Cc1cccs1; 1.267
H: N=CCc1cccs1; 1.268
carboxymethyl: N=C(CC(=O)O)Cc1cccs1; 1.273
4-nitrophenyl: N=C(Cc1cccs1)c1ccc([N+](=O)[O-])cc1; 1.273
cyclobutyl: N=C(Cc1cccs1)C1CCC1; 1.274
amino: N=C(N)Cc1cccs1; 1.277
vinyl: C=CC(=N)Cc1cccs1; 1.277
2-furyl: N=C(Cc1cccs1)c1ccco1; 1.278

Length of the C=O bond

substituent: molecule; length of the C=O bond (Å)
bromo: CCCOC(=O)OCBr; 1.199
phenoxy: CCCOC(=O)OCOc1ccccc1; 1.200
propynyl: CC#CCOC(=O)OCCC; 1.202
acetyl: CCCOC(=O)OCC(C)=O; 1.204
H: CCCOC(=O)OC; 1.204
ethyl: CCCOC(=O)OCCC; 1.204
hydroxy: CCCOC(=O)OCO; 1.209